Proton affinities (calculated, isolated molecules, 298.15 K, from a machine-learned potential, ±2 kJ/mol)

N#Cc1cnc(-c2ccccc2)nc1

ion formed: atom, proton affinity (kJ/mol)
N#Cc1cnc(-c2ccccc2)[nH+]c1: N, 872.0
[NH+]#Cc1cnc(-c2ccccc2)nc1: N, 797.9

N#Cc1cnc(Br)nc1

N#Cc1cnc(Br)[nH+]c1: N, 823.0
[NH+]#Cc1cnc(Br)nc1: N, 761.6

N#Cc1cnc(C#N)nc1

N#Cc1cnc(C#N)[nH+]c1: N, 782.0
N#Cc1cnc(C#[NH+])nc1: N, 753.7
N#Cc1ncc(C#[NH+])cn1: N, 732.9

N#Cc1cnc(C(=O)O)nc1

N#Cc1cnc(C(=O)O)[nH+]c1: N, 841.3
N#Cc1cnc(C(O)=[OH+])nc1: O, 814.3
[NH+]#Cc1cnc(C(=O)O)nc1: N, 748.0
N#Cc1cnc(C(=O)[OH2+])nc1: O, 718.6

N#Cc1cnc(C(N)=O)nc1

N#Cc1cnc(C(N)=[OH+])nc1: O, 881.1
N#Cc1cnc(C(N)=O)[nH+]c1: N, 870.3
[NH+]#Cc1cnc(C(N)=O)nc1: N, 757.2

N#Cc1cnc(Cc2ccccc2)nc1

N#Cc1cnc(Cc2ccccc2)[nH+]c1: N, 886.9
[NH+]#Cc1cnc(Cc2ccccc2)nc1: N, 787.3